Bond lengths and angles, computed (gas phase, atoms numbered as in the SMILES, hydrogens last)

O=C(/C=C\C(F)F)OCF

bond	length (Å)
O1=C2	1.201
C2-C3	1.480
C3=C4	1.334
C4-C5	1.495
C5-F6	1.361
C5-F7	1.361
C2-O8	1.361
O8-C9	1.403
C9-F10	1.363
C3-H11	1.080
C4-H12	1.083
C5-H13	1.083
C9-H14	1.085
C9-H15	1.084

angle	value (degrees)
O1-C2-C3	127.4
O1-C2-O8	123.4
C3-C2-O8	109.2
C2-C3-C4	124.8
C3-C4-C5	127.0
C4-C5-F6	108.0
C4-C5-F7	108.4
F6-C5-F7	106.8
C2-O8-C9	115.3
O8-C9-F10	109.1

COc1ccc([C@@H](COC(F)(F)F)C(=O)O)cc1

bond	length (Å)
C1-O2	1.415
O2-C3	1.357
C3:C4	1.392
C4:C5	1.394
C5:C6	1.390
C6-C7	1.514
C7-C8	1.514
C8-O9	1.438
O9-C10	1.337
C10-F11	1.320
C10-F12	1.340
C10-F13	1.336
C7-C14	1.513
C14=O15	1.203
C14-O16	1.344
C6:C17	1.397
C17:C18	1.383
C18:C3	1.396
C1-H19	1.091
C1-H20	1.091
C1-H21	1.084
C4-H22	1.079
C5-H23	1.082
C7-H24	1.089
C8-H25	1.089
C8-H26	1.089
O16-H27	0.966
C17-H28	1.082
C18-H29	1.080

angle	value (degrees)
C1-O2-C3	117.0
O2-C3-C4	124.5
O2-C3-C18	115.7
C4-C3-C18	119.8
C3-C4-C5	119.6
C4-C5-C6	121.1
C5-C6-C7	121.2
C5-C6-C17	118.6
C7-C6-C17	120.2
C6-C7-C8	110.3
C6-C7-C14	109.9
C8-C7-C14	109.9
C7-C8-O9	106.6
C8-O9-C10	115.1

N#Cc1csc(C#C[C@@]2(S[C@@H](C#N)S(N)(=O)=O)CC[C@@H](S)NC2)n1

bond	length (Å)
N1#C2	1.157
C2-C3	1.431
C3:C4	1.370
C4:S5	1.700
S5:C6	1.734
C6-C7	1.418
C7#C8	1.209
C8-C9	1.456
C9-S10	1.835
S10-C11	1.812
C11-C12	1.457
C12#N13	1.157
C11-S14	1.810
S14-N15	1.628
S14=O16	1.425
S14=O17	1.422
C9-C18	1.536
C18-C19	1.528
C19-C20	1.524
C20-S21	1.818
C20-N22	1.456
N22-C23	1.448
C6:N24	1.308
N24:C3	1.368
C23-C9	1.549
C4-H25	1.076
C11-H26	1.091
N15-H27	1.009
N15-H28	1.008
C18-H29	1.092
C18-H30	1.091
C19-H31	1.091
C19-H32	1.093
C20-H33	1.093
S21-H34	1.337
N22-H35	1.015
C23-H36	1.093
C23-H37	1.089

angle	value (degrees)
N1-C2-C3	178.2
C2-C3-C4	123.8
C2-C3-N24	120.0
C4-C3-N24	116.2
C3-C4-S5	109.9
C4-S5-C6	89.2
S5-C6-C7	120.6
S5-C6-N24	115.2
C7-C6-N24	124.2
C6-C7-C8	176.8
C7-C8-C9	177.9
C8-C9-S10	109.0
C8-C9-C18	111.3
C8-C9-C23	110.5

N#Cc1csc(C#C[C@@]2(S[C@@H](C#N)S(N)(=O)=O)CC[C@H](S)NC2)n1

bond	length (Å)
N1#C2	1.157
C2-C3	1.431
C3:C4	1.370
C4:S5	1.699
S5:C6	1.733
C6-C7	1.419
C7#C8	1.209
C8-C9	1.457
C9-S10	1.832
S10-C11	1.814
C11-C12	1.459
C12#N13	1.156
C11-S14	1.807
S14-N15	1.630
S14=O16	1.423
S14=O17	1.422
C9-C18	1.538
C18-C19	1.526
C19-C20	1.531
C20-S21	1.827
C20-N22	1.456
N22-C23	1.450
C6:N24	1.309
N24:C3	1.368
C23-C9	1.544
C4-H25	1.076
C11-H26	1.089
N15-H27	1.009
N15-H28	1.009
C18-H29	1.093
C18-H30	1.089
C19-H31	1.092
C19-H32	1.090
C20-H33	1.087
S21-H34	1.337
N22-H35	1.014
C23-H36	1.089
C23-H37	1.090

angle	value (degrees)
N1-C2-C3	178.4
C2-C3-C4	123.9
C2-C3-N24	119.9
C4-C3-N24	116.2
C3-C4-S5	109.9
C4-S5-C6	89.2
S5-C6-C7	121.1
S5-C6-N24	115.3
C7-C6-N24	123.6
C6-C7-C8	178.4
C7-C8-C9	177.7
C8-C9-S10	109.5
C8-C9-C18	111.3
C8-C9-C23	110.7

N#Cc1csc(C#C[C@@]2(S[C@H](C#N)S(N)(=O)=O)CC[C@H](S)NC2)n1

bond	length (Å)
N1#C2	1.157
C2-C3	1.431
C3:C4	1.370
C4:S5	1.700
S5:C6	1.734
C6-C7	1.418
C7#C8	1.209
C8-C9	1.454
C9-S10	1.843
S10-C11	1.809
C11-C12	1.457
C12#N13	1.156
C11-S14	1.808
S14-N15	1.624
S14=O16	1.423
S14=O17	1.425
C9-C18	1.536
C18-C19	1.524
C19-C20	1.526
C20-S21	1.808
C20-N22	1.457
N22-C23	1.448
C6:N24	1.307
N24:C3	1.369
C23-C9	1.550
C4-H25	1.076
C11-H26	1.092
N15-H27	1.008
N15-H28	1.008
C18-H29	1.094
C18-H30	1.090
C19-H31	1.091
C19-H32	1.090
C20-H33	1.093
S21-H34	1.338
N22-H35	1.014
C23-H36	1.092
C23-H37	1.089

angle	value (degrees)
N1-C2-C3	178.4
C2-C3-C4	123.8
C2-C3-N24	119.9
C4-C3-N24	116.3
C3-C4-S5	109.7
C4-S5-C6	89.3
S5-C6-C7	120.2
S5-C6-N24	115.2
C7-C6-N24	124.6
C6-C7-C8	176.6
C7-C8-C9	177.9
C8-C9-S10	107.7
C8-C9-C18	111.3
C8-C9-C23	110.5